**Calculated conformers of C=CC/C=C\C(=O)COC(F)(F)F (gas phase, atoms numbered as in the SMILES, hydrogens last, machine-learned potential, ±0.4 kJ/mol)**

conformer: shape, relative energy (kJ/mol)
1: C1-C2-C3-C4 112°; C2-C3-C4-C5 93°; C4-C5-C6-O7 -19°; C5-C6-C8-O9 -23°; C6-C8-O9-C10 -89°, 0.00
2: C1-C2-C3-C4 114°; C2-C3-C4-C5 91°; C4-C5-C6-O7 -17°; C5-C6-C8-O9 -10°; C6-C8-O9-C10 -179°, 0.03
3: C1-C2-C3-C4 -16°; C2-C3-C4-C5 121°; C4-C5-C6-O7 22°; C5-C6-C8-O9 23°; C6-C8-O9-C10 88°, 2.54
4: C1-C2-C3-C4 -14°; C2-C3-C4-C5 128°; C4-C5-C6-O7 16°; C5-C6-C8-O9 7°; C6-C8-O9-C10 178°, 2.88